Reaction thermochemistry (calculated, gas phase, 298.15 K, ±0.04 eV):

{"reaction": "CC(=C=O)N(C)C + CS → CN(C)C(=C=O)CS + C", "type": "reverse of the exchange of groups with methane", "heat_of_reaction_ev": -0.173}
{"reaction": "CN(CCl)C(=C=O)CS + Cl → CN(C)C(=C=O)CS + ClCl", "type": "reverse of the chlorination of a saturated carbon", "heat_of_reaction_ev": 1.459}
{"reaction": "O=C(O)Nc1ccc([N+](=O)[O-])c(Cl)c1 + Cl → O=C(O)Nc1ccc([N+](=O)[O-])cc1 + ClCl", "type": "reverse of the chlorination of the aromatic ring", "heat_of_reaction_ev": 0.940}
{"reaction": "O=C(O)Nc1ccc([N+](=O)[O-])cc1Cl + Cl → O=C(O)Nc1ccc([N+](=O)[O-])cc1 + ClCl", "type": "reverse of the chlorination of the aromatic ring", "heat_of_reaction_ev": 1.242}
{"reaction": "COC(CNC(C)=O)(Cc1ccc(Cl)cc1)OC + Cl → COC(CNC(C)=O)(Cc1ccccc1)OC + ClCl", "type": "reverse of the chlorination of the aromatic ring", "heat_of_reaction_ev": 1.270}
{"reaction": "COC(CNC(C)=O)(OC)C(Cl)c1ccccc1 + Cl → COC(CNC(C)=O)(Cc1ccccc1)OC + ClCl", "type": "reverse of the chlorination of a saturated carbon", "heat_of_reaction_ev": 1.208}
{"reaction": "CS(=O)(=O)CC(=O)c1cc(CN)ccc1[N+](=O)[O-] + O → CS(=O)(=O)CC(=O)c1cccc(CN)c1 + O[N+](=O)[O-]", "type": "reverse of the nitration of the aromatic ring with nitric acid", "heat_of_reaction_ev": 1.132}
{"reaction": "CCS(C)(=O)=O + NCc1cccc(C=O)c1 → CS(=O)(=O)CC(=O)c1cccc(CN)c1 + C", "type": "reverse of the exchange of groups with methane", "heat_of_reaction_ev": -0.274}